Calculated bond lengths and angles of COc1ccc(COC(=O)OCC#N)cc1 (isolated molecules, atoms numbered as in the SMILES, hydrogens last)

bond: length (Å)
C1-O2: 1.415
O2-C3: 1.357
C3:C4: 1.398
C4:C5: 1.381
C5:C6: 1.399
C6-C7: 1.495
C7-O8: 1.453
O8-C9: 1.321
C9=O10: 1.201
C9-O11: 1.348
O11-C12: 1.420
C12-C13: 1.469
C13#N14: 1.155
C6:C15: 1.389
C15:C16: 1.394
C16:C3: 1.392

angle: value (degrees)
C1-O2-C3: 117.0
O2-C3-C4: 115.6
O2-C3-C16: 124.4
C4-C3-C16: 119.9
C3-C4-C5: 119.9
C4-C5-C6: 120.9
C5-C6-C7: 120.2
C5-C6-C15: 118.6
C7-C6-C15: 121.2
C6-C7-O8: 111.4
C7-O8-C9: 114.6
O8-C9-O10: 127.7
O8-C9-O11: 107.7
O10-C9-O11: 124.7